Computed geometry and vibrations (gas phase, Å, at the energy minimum):

O=CNS(=O)(=O)[C@@H]1S[C@H](/C=C/Nc2nnon2)Cc2ncncc21, C11H11N7O4S2:

35
C11H11N7O4S2
C 0.8699 -0.1696 -0.5107
C 3.1473 0.2198 0.3332
N -2.7311 -0.5320 -3.9593
N 4.6594 2.0829 4.2234
O -1.9492 1.2731 2.3386
H -1.6647 -0.7204 2.6669
H -0.7128 1.1893 0.0168
C -1.4129 -1.8831 -0.7292
N 4.1509 0.6394 1.1968
S -2.8265 -1.8543 0.4043
N 2.8651 1.5147 3.0108
N -1.4072 1.1715 -2.9422
H 0.3189 1.7537 -1.2917
O 3.2896 2.0761 4.1936
N -2.8456 -0.3245 0.9992
H -1.4429 -2.9140 -1.0888
C -1.1193 0.3544 -1.9215
C -1.6385 -0.9395 -1.8705
H -2.4408 1.3640 -4.7059
C -2.2038 0.6915 -3.8927
H 5.1066 0.4999 0.9255
O -4.0035 -2.0055 -0.3822
C -2.0871 0.1046 2.0886
H 3.5404 -0.2369 -0.5646
O -2.5204 -2.7208 1.4904
S 0.1096 -1.6618 0.2303
H -3.2943 0.3852 0.4362
H -2.8665 -2.3301 -2.9653
C 1.8278 0.3347 0.5176
H 1.4149 0.7802 1.4121
N 5.0918 1.5739 3.1601
C -0.1763 0.8744 -0.8811
C -2.4407 -1.3342 -2.9404
H 1.4086 -0.4780 -1.4080
C 3.9835 1.2213 2.4097

Frequencies (harmonic, cm-1): 17, 22, 33, 45, 54, 77, 83, 88, 89, 161, 174, 175, 229, 232, 243, 249, 268, 281, 297, 331, 347, 354, 382, 399, 418, 440, 442, 467, 482, 535, 558, 586, 592, 611, 634, 635, 688, 712, 742, 754, 779, 789, 792, 808, 838, 854, 917, 918, 929, 952, 960, 969, 1014, 1035, 1050, 1072, 1079, 1127, 1140, 1159, 1170, 1175, 1183, 1190, 1214, 1225, 1238, 1252, 1272, 1284, 1310, 1333, 1336, 1348, 1364, 1406, 1407, 1435, 1450, 1453, 1480, 1490, 1587, 1603, 1620, 1663, 1721, 1778, 3049, 3059, 3061, 3093, 3109, 3174, 3192, 3196, 3204, 3577, 3668
Zero-point energy: 642.8 kJ/mol
Entropy at 298.15 K (vibrations below 60 cm^-1 counted as 60): 639.6 J/(mol K)
Rotational constants (GHz): 0.379, 0.114, 0.101

O=CNS(=O)(=O)[C@@H]1S[C@H](/C=C\Nc2nnon2)Cc2ncncc21, C11H11N7O4S2:

35
C11H11N7O4S2
O -0.7222 0.7536 3.0339
C -2.7204 1.0368 -3.0230
H 1.2078 -3.7929 -0.9810
H -0.6235 3.0249 -0.3316
C -2.0653 0.2075 -0.5852
N 4.9659 0.3363 2.4604
N 4.7407 -1.5574 1.2917
C 1.1732 -2.8047 -0.5480
H -2.9735 1.3877 -4.0141
H 3.1579 -3.0232 0.0996
C -1.2155 -0.0050 -1.6733
O 0.5170 1.1908 0.9112
C -1.7101 -0.2014 0.8067
N -1.5347 2.4518 1.4529
O -2.0065 4.3664 0.3276
N 3.7833 0.3140 2.0373
H 1.7009 -0.5345 0.8782
C -1.3740 3.3492 0.3963
C 2.2862 -2.3856 0.0718
H -2.6058 -0.2784 1.4247
N -1.5499 0.4137 -2.8976
N -3.6182 1.2638 -2.0640
H 0.8192 -0.0970 -1.0568
C 0.0754 -0.7435 -1.5199
H -3.9927 1.0132 -0.0554
S -0.7032 1.0475 1.6444
N 2.4665 -1.1726 0.7130
H -2.1598 2.7166 2.2015
H 0.4326 -1.0071 -2.5143
C -3.2755 0.8404 -0.8505
O 5.6126 -0.7979 2.0323
C 3.6429 -0.8562 1.3153
S -0.8080 -1.7669 0.9672
C -0.1021 -2.0318 -0.7127
H -0.8211 -2.6581 -1.2384

Frequencies (harmonic, cm-1): 20, 33, 38, 44, 48, 77, 85, 91, 110, 152, 158, 170, 187, 194, 222, 252, 268, 290, 330, 333, 344, 370, 399, 426, 448, 457, 459, 500, 533, 560, 565, 576, 596, 615, 635, 640, 675, 710, 730, 755, 758, 776, 781, 794, 831, 880, 919, 927, 932, 951, 960, 971, 973, 1014, 1031, 1051, 1069, 1113, 1131, 1151, 1159, 1184, 1188, 1200, 1206, 1221, 1239, 1268, 1272, 1304, 1321, 1323, 1330, 1348, 1390, 1406, 1420, 1434, 1450, 1454, 1476, 1491, 1569, 1602, 1621, 1652, 1721, 1792, 3063, 3074, 3077, 3079, 3130, 3156, 3199, 3201, 3219, 3552, 3583
Zero-point energy: 642.9 kJ/mol
Entropy at 298.15 K (vibrations below 60 cm^-1 counted as 60): 637.0 J/(mol K)
Rotational constants (GHz): 0.350, 0.148, 0.125

CC(=O)NC(=N)Cc1ccc(C#N)cc1, C11H11N3O:

26
C11H11N3O
C -1.5108 1.9635 -1.0131
C 0.7050 -0.3046 3.5211
C -1.5342 0.6414 -0.5892
H 1.8835 -1.6166 1.7363
H -2.2717 2.6576 -0.6876
C -0.5711 -1.6985 -0.5600
H 1.2343 -0.4902 -2.1781
C -0.4939 2.4015 -1.8612
N 1.6301 -2.8051 -0.2694
C 0.0565 -0.8708 2.2838
C 0.4618 0.1960 -1.8554
H -2.3072 0.3042 0.0854
C -0.5514 -0.2534 -1.0063
H 1.2798 1.8581 -2.9440
C 0.6965 -2.0581 0.1707
H 1.0196 0.7168 3.3093
H -0.0304 -0.2822 4.3181
N 0.9442 -1.4566 1.4092
O -1.1361 -0.7819 2.0769
H 1.5773 -0.8742 3.8347
N -0.4354 4.8691 -2.6551
H 1.3866 -3.1703 -1.1844
H -0.6326 -2.3510 -1.4314
C 0.4966 1.5129 -2.2851
C -0.4627 3.7671 -2.2993
H -1.4345 -1.8746 0.0742

Frequencies (harmonic, cm-1): 25, 34, 54, 72, 85, 111, 137, 151, 204, 260, 305, 380, 404, 408, 416, 463, 517, 549, 554, 576, 638, 653, 656, 665, 718, 770, 825, 854, 857, 861, 902, 951, 979, 992, 1011, 1019, 1042, 1061, 1129, 1147, 1197, 1200, 1218, 1228, 1258, 1311, 1331, 1356, 1405, 1421, 1447, 1469, 1474, 1496, 1516, 1547, 1613, 1659, 1698, 1772, 2280, 3056, 3063, 3131, 3147, 3171, 3178, 3203, 3209, 3217, 3511, 3610
Zero-point energy: 537.3 kJ/mol
Entropy at 298.15 K (vibrations below 60 cm^-1 counted as 60): 502.2 J/(mol K)
Rotational constants (GHz): 1.061, 0.347, 0.303

CC(=O)[C@@H]1Cc2cnc(C(=O)Oc3ccnnn3)nc2C1, C13H11N5O3:

32
C13H11N5O3
O 3.2309 -0.7634 2.4921
H 3.9260 -3.2963 2.5788
N 3.3658 -0.9787 0.2171
C -0.5376 0.9222 0.3476
C 4.0792 -3.5375 0.4299
H -1.9603 2.5017 0.3627
C -2.2356 1.1006 -1.3088
H 4.3807 -4.5748 0.4203
C -3.5381 3.0657 -2.3231
H -2.4162 -1.0901 -1.3666
C -2.3405 -0.2833 -0.6404
C -0.4419 -1.3917 0.8143
H -0.7296 2.6842 -0.8860
O -4.6173 1.2398 -1.2402
C -3.5768 1.7483 -1.5936
C 1.1164 0.0738 1.5751
N 0.5594 1.1656 1.0488
C 3.8408 -2.8567 1.5980
C 2.3623 0.3154 2.3849
N 3.9437 -2.9714 -0.7823
C -1.3523 1.9596 -0.3671
H -2.9860 2.9610 -3.2572
H -0.7959 -2.4135 0.7640
N 3.5942 -1.7103 -0.8681
O 2.5799 1.3004 3.0091
H -1.7054 1.0039 -2.2599
H -4.5484 3.4073 -2.5228
C 3.4582 -1.5390 1.4128
H -3.0127 3.8078 -1.7209
H -3.2344 -0.3228 -0.0155
N 0.6870 -1.1815 1.5050
C -1.0954 -0.3465 0.1921

Frequencies (harmonic, cm-1): 17, 20, 40, 53, 58, 80, 99, 110, 123, 175, 203, 216, 252, 292, 310, 342, 363, 370, 409, 422, 488, 524, 533, 579, 580, 594, 612, 650, 675, 680, 720, 752, 791, 796, 827, 844, 861, 904, 912, 938, 941, 953, 971, 1005, 1006, 1021, 1023, 1061, 1079, 1085, 1106, 1152, 1165, 1182, 1191, 1228, 1235, 1259, 1276, 1290, 1296, 1318, 1339, 1344, 1381, 1404, 1424, 1443, 1465, 1473, 1479, 1486, 1494, 1590, 1604, 1611, 1636, 1773, 1862, 3034, 3043, 3046, 3060, 3113, 3114, 3124, 3166, 3180, 3207, 3234
Zero-point energy: 617.2 kJ/mol
Entropy at 298.15 K (vibrations below 60 cm^-1 counted as 60): 575.5 J/(mol K)
Rotational constants (GHz): 0.703, 0.156, 0.143

C[C@@](C[N+](=O)[O-])(c1csc([C@@H](C=O)CO)c1C(F)F)C(F)F, C12H13F4NO4S:

35
C12H13F4NO4S
H -1.7452 -0.8202 -2.5178
O -0.8379 -0.9406 -4.9860
C 1.6908 1.1943 2.8105
O -1.8771 1.6313 -4.3117
C -1.9197 1.1573 -3.2013
C -0.8442 -1.6467 -0.2218
H -1.9292 -1.5628 -0.2076
C -0.2756 -0.3316 2.9398
H -1.2446 -0.1697 -5.3913
C -0.3080 0.3809 -1.5048
S 0.5002 1.8898 -1.4495
H 0.4762 -1.3052 -3.4987
C -0.1208 -0.4750 -3.8675
H 1.9568 0.8749 3.8157
H 1.0409 2.0622 2.8877
H 1.5992 2.3790 0.6382
F 2.1112 -1.5645 3.3902
N -1.4146 0.5709 2.6085
H -2.6087 1.5624 -2.4409
C 0.6114 0.4174 0.6578
O -1.4261 1.6807 3.1153
C 1.0159 1.6229 0.1451
F -0.4799 -2.3466 0.8857
H -0.6255 -1.3364 2.7502
H -0.0623 -0.1863 3.9930
H 0.5541 0.3431 -4.1363
C -0.1573 -0.3127 -0.3256
C -1.0550 -0.0047 -2.7502
F 3.1097 -0.8123 1.5974
O -2.2525 0.1484 1.8221
C 1.9043 -1.1651 2.1031
H 2.6060 1.4648 2.2923
H 1.5376 -2.0178 1.5433
F -0.4957 -2.4292 -1.2807
C 0.9654 0.0474 2.0956

Frequencies (harmonic, cm-1): 25, 30, 43, 52, 63, 67, 79, 96, 113, 136, 141, 155, 175, 191, 210, 227, 242, 268, 291, 300, 313, 319, 343, 359, 363, 385, 398, 469, 509, 516, 541, 557, 577, 590, 616, 671, 678, 691, 740, 769, 788, 799, 826, 870, 904, 927, 935, 944, 973, 1002, 1042, 1060, 1089, 1094, 1102, 1119, 1124, 1150, 1168, 1183, 1201, 1214, 1229, 1248, 1274, 1290, 1331, 1364, 1368, 1391, 1400, 1403, 1408, 1412, 1416, 1419, 1434, 1436, 1480, 1494, 1505, 1511, 1527, 1569, 1609, 1768, 2954, 3025, 3056, 3066, 3110, 3126, 3133, 3147, 3160, 3176, 3220, 3274, 3814
Zero-point energy: 666.2 kJ/mol
Entropy at 298.15 K (vibrations below 60 cm^-1 counted as 60): 647.4 J/(mol K)
Rotational constants (GHz): 0.426, 0.173, 0.165

C[C@@](C[N+](=O)[O-])(c1csc([C@H](C=O)CO)c1C(F)F)C(F)F, C12H13F4NO4S:

35
C12H13F4NO4S
F -0.7707 -2.8020 -0.4990
H 0.0664 1.3183 -2.6579
F 0.8102 -0.5332 2.4623
H 1.8221 -0.1274 -3.0745
H 1.7116 -1.9086 0.2258
H -1.9626 3.9662 3.5929
O -3.3708 2.8697 2.3314
C -0.2386 0.1290 0.4677
C -0.3904 -2.3378 -1.7174
C -0.6537 3.3789 2.3228
F 0.0598 -3.4072 -2.4147
C -0.6905 1.3959 0.7613
H 2.6888 -0.9306 -0.8920
C 1.0960 -0.9373 -3.0597
S -0.7233 2.3793 -0.6412
C 0.6957 -1.2644 -1.6169
O -1.0098 3.8381 3.6043
H -0.7987 1.3163 2.8785
H -1.2763 -1.9466 -2.2182
H -1.0357 4.0491 1.5460
C -0.1521 -0.8942 1.5628
C -0.1130 1.1278 -1.6151
C -1.1596 1.9586 2.0737
H 1.5425 -1.8035 -3.5352
C -2.6779 1.9035 2.1167
C 1.9323 -1.7069 -0.8130
H 0.4335 3.3855 2.2699
H -3.1226 0.9139 1.9299
H 0.0563 -1.9021 1.2344
O 3.2786 -2.8707 -2.3129
O 2.3637 -3.9843 -0.6891
C 0.1167 -0.0327 -0.9219
N 2.5749 -2.9619 -1.3179
H 0.2236 -0.6390 -3.6399
F -1.3266 -0.9396 2.2559

Frequencies (harmonic, cm-1): 26, 34, 36, 52, 60, 72, 84, 90, 124, 130, 141, 150, 177, 179, 190, 228, 235, 249, 276, 281, 305, 323, 339, 349, 376, 387, 460, 473, 488, 509, 532, 571, 589, 589, 615, 634, 652, 696, 737, 756, 783, 796, 849, 856, 913, 931, 935, 948, 972, 984, 1034, 1065, 1076, 1104, 1110, 1120, 1127, 1135, 1168, 1170, 1219, 1224, 1236, 1245, 1281, 1303, 1334, 1354, 1376, 1391, 1397, 1399, 1412, 1416, 1420, 1434, 1435, 1464, 1479, 1483, 1502, 1508, 1516, 1570, 1620, 1765, 2982, 3017, 3056, 3084, 3093, 3109, 3114, 3132, 3174, 3206, 3216, 3268, 3812
Zero-point energy: 665.8 kJ/mol
Entropy at 298.15 K (vibrations below 60 cm^-1 counted as 60): 650.2 J/(mol K)
Rotational constants (GHz): 0.526, 0.148, 0.139